# Calculated bonds broken and formed (gas phase, 298.15 K, bond dissociation enthalpies in kcal/mol, ±0.4 kcal/mol)

O=C(O)CNCl + C -> CC(NCl)C(=O)O + [H][H]; broken C-H in O=C(O)CNCl 84.8, C-H in C 104.7; formed C-C in CC(NCl)C(=O)O 75.9, H-H in [H][H] 104.1; ΔH 189.5 - 180.0 = 9.5 kcal/mol

O=C(O)CNS + N -> NS + NCC(=O)O; broken S-N in O=C(O)CNS 64.9, N-H in N 107.2; formed S-N in NS 66.6, N-H in NCC(=O)O 100.9; ΔH 172.1 - 167.5 = 4.6 kcal/mol